**Conformers, calculated (gas phase, atoms numbered as in the SMILES, hydrogens last, machine-learned potential, ±0.1 kcal/mol)**

**C[Si](C)(C)c1cc(C(N)=O)sn1**

| conformer | shape | ΔE (kcal/mol) |
| --- | --- | --- |
| 1 | C1-Si2-C5-C6 -5°; C6-C7-C8-N9 11°; C7-C8-N9-H23 172° | 0.00 |
| 2 | C1-Si2-C5-C6 -180°; C6-C7-C8-N9 180°; C7-C8-N9-H23 3° | 0.33 |

**C[Si](C)(C)c1cc([C@H](N)C(N)=O)n[nH]1**

| conformer | shape | ΔE (kcal/mol) |
| --- | --- | --- |
| 1 | C1-Si2-C5-C6 -65°; C6-C7-C8-N9 162°; C7-C8-N9-H26 25°; C7-C8-C10-N11 107°; C8-C10-N11-H28 -177°; hydrogen bond N9-H···N13 2.17 Å | 0.00 |
| 2 | C1-Si2-C5-C6 -16°; C6-C7-C8-N9 164°; C7-C8-N9-H26 141°; C7-C8-C10-N11 107°; C8-C10-N11-H28 -179°; hydrogen bond N9-H···N13 2.16 Å | 0.16 |
| 3 | C1-Si2-C5-C6 8°; C6-C7-C8-N9 164°; C7-C8-N9-H26 23°; C7-C8-C10-N11 108°; C8-C10-N11-H28 -178°; hydrogen bond N9-H···N13 2.16 Å | 0.17 |
| 4 | C1-Si2-C5-C6 167°; C6-C7-C8-N9 13°; C7-C8-N9-H26 -146°; C7-C8-C10-N11 -45°; C8-C10-N11-H28 179°; hydrogen bond N9-H···O12 2.10 Å; hydrogen bond N11-H···N13 2.14 Å | 0.50 |
| 5 | C1-Si2-C5-C6 1°; C6-C7-C8-N9 1°; C7-C8-N9-H26 173°; C7-C8-C10-N11 -55°; C8-C10-N11-H28 173°; hydrogen bond N11-H···N13 2.09 Å | 1.02 |

**C[Si](C)(C)c1cc([C@H](O)c2ccco2)c2ccccc2c1**

| conformer | shape | ΔE (kcal/mol) |
| --- | --- | --- |
| 1 | C1-Si2-C5-C6 179°; C6-C7-C8-O9 18°; C7-C8-O9-H33 -173°; C7-C8-C10-C11 10° | 0.00 |
| 2 | C1-Si2-C5-C6 179°; C6-C7-C8-O9 110°; C7-C8-O9-H33 -37°; C7-C8-C10-C11 114° | 0.62 |
| 3 | C1-Si2-C5-C6 -176°; C6-C7-C8-O9 -125°; C7-C8-O9-H33 -175°; C7-C8-C10-C11 -6° | 1.05 |
| 4 | C1-Si2-C5-C6 -23°; C6-C7-C8-O9 -126°; C7-C8-O9-H33 -175°; C7-C8-C10-C11 -6° | 1.45 |
| 5 | C1-Si2-C5-C6 17°; C6-C7-C8-O9 -125°; C7-C8-O9-H33 -174°; C7-C8-C10-C11 -8° | 1.47 |

**C[Si](C)(C)c1cc(/C=C/c2nsc(CN)n2)ccn1**

| conformer | shape | ΔE (kcal/mol) |
| --- | --- | --- |
| 1 | C1-Si2-C5-C6 -124°; C6-C7-C8-C9 172°; C8-C9-C10-N11 179°; S12-C13-C14-N15 138°; C13-C14-N15-H34 53° | 0.00 |
| 2 | C1-Si2-C5-C6 -3°; C6-C7-C8-C9 -8°; C8-C9-C10-N11 179°; S12-C13-C14-N15 -180°; C13-C14-N15-H34 57° | 0.16 |
| 3 | C1-Si2-C5-C6 0°; C6-C7-C8-C9 -3°; C8-C9-C10-N11 -179°; S12-C13-C14-N15 -119°; C13-C14-N15-H34 -56° | 0.80 |
| 4 | C1-Si2-C5-C6 0°; C6-C7-C8-C9 178°; C8-C9-C10-N11 180°; S12-C13-C14-N15 125°; C13-C14-N15-H34 172° | 0.84 |
| 5 | C1-Si2-C5-C6 1°; C6-C7-C8-C9 180°; C8-C9-C10-N11 0°; S12-C13-C14-N15 -139°; C13-C14-N15-H34 64° | 0.86 |

**C[Si](C)(C)c1cc(/C=C\c2nsc(CN)n2)ccn1**

| conformer | shape | ΔE (kcal/mol) |
| --- | --- | --- |
| 1 | C1-Si2-C5-C6 -115°; C6-C7-C8-C9 -47°; C8-C9-C10-N11 162°; S12-C13-C14-N15 -134°; C13-C14-N15-H34 64° | 0.00 |
| 2 | C1-Si2-C5-C6 129°; C6-C7-C8-C9 -46°; C8-C9-C10-N11 160°; S12-C13-C14-N15 -134°; C13-C14-N15-H34 -53° | 0.07 |
| 3 | C1-Si2-C5-C6 -124°; C6-C7-C8-C9 45°; C8-C9-C10-N11 -171°; S12-C13-C14-N15 -164°; C13-C14-N15-H34 69° | 0.28 |
| 4 | C1-Si2-C5-C6 1°; C6-C7-C8-C9 -105°; C8-C9-C10-N11 -166°; S12-C13-C14-N15 -173°; C13-C14-N15-H34 56° | 1.24 |
| 5 | C1-Si2-C5-C6 1°; C6-C7-C8-C9 131°; C8-C9-C10-N11 169°; S12-C13-C14-N15 155°; C13-C14-N15-H34 53° | 1.33 |

**C[Si](C)(C)c1cc(CC(=O)c2nnn[nH]2)cc(NO)c1**

| conformer | shape | ΔE (kcal/mol) |
| --- | --- | --- |
| 1 | C1-Si2-C5-C6 3°; C6-C7-C8-C9 -81°; C7-C8-C9-O10 98°; C8-C9-C11-N12 -9°; C16-C17-N18-O19 -157° | 0.00 |
| 2 | C1-Si2-C5-C6 -160°; C6-C7-C8-C9 -94°; C7-C8-C9-O10 -96°; C8-C9-C11-N12 9°; C16-C17-N18-O19 27° | 0.01 |
| 3 | C1-Si2-C5-C6 -62°; C6-C7-C8-C9 -83°; C7-C8-C9-O10 96°; C8-C9-C11-N12 -10°; C16-C17-N18-O19 -155° | 0.05 |
| 4 | C1-Si2-C5-C6 -109°; C6-C7-C8-C9 -83°; C7-C8-C9-O10 96°; C8-C9-C11-N12 -9°; C16-C17-N18-O19 27° | 0.18 |
| 5 | C1-Si2-C5-C6 8°; C6-C7-C8-C9 -89°; C7-C8-C9-O10 95°; C8-C9-C11-N12 -9°; C16-C17-N18-O19 155° | 0.26 |